Length of the C=O bond by substituent, computed (isolated molecules)

substituent	molecule	length of the C=O bond (Å)
mercapto	O=C(CS)OCOc1ccccc1	1.198
bromo	O=C(CBr)OCOc1ccccc1	1.199
H	CC(=O)OCOc1ccccc1	1.199
amino	NCC(=O)OCOc1ccccc1	1.199
isopropyl	CC(C)CC(=O)OCOc1ccccc1	1.199
acetyl	CC(=O)CC(=O)OCOc1ccccc1	1.203

substituent	molecule	length of the C=O bond (Å)
bromo	O=C(OCBr)OCOc1ccccc1	1.195
acetyl	CC(=O)COC(=O)OCOc1ccccc1	1.199
H	COC(=O)OCOc1ccccc1	1.200
methylthio	CSCOC(=O)OCOc1ccccc1	1.200
ethyl	CCCOC(=O)OCOc1ccccc1	1.200
hydroxymethyl	O=C(OCCO)OCOc1ccccc1	1.203

substituent	molecule	length of the C=O bond (Å)
methoxycarbonyl	COC(=O)COC(=O)COO	1.200
acetyl	CC(=O)COC(=O)COO	1.200
chloro	O=C(COO)OCCl	1.204
H	COC(=O)COO	1.206
vinyl	C=CCOC(=O)COO	1.206
methyl	CCOC(=O)COO	1.206
amino	NCOC(=O)COO	1.208
dimethylamino	CN(C)COC(=O)COO	1.209